Calculated enthalpies of isomers (gas phase, 298.15 K, ±0.3 kcal/mol):

C13H13N3O3

isomer,enthalpy above the lowest of these (kcal/mol)
CC(=O)Nc1c(C(=O)O)ccc2c1[C@H](C#N)C[C@@H]2N,0.0
CC(=O)Nc1c(C(=O)O)ccc2c1[C@H](C#N)C[C@H]2N,1.1

C14H24S2

isomer,enthalpy above the lowest of these (kcal/mol)
C1CC[C@H]2CCC[C@H]3CCCS[C@@H]3[C@H]2SC1,0.0
C1CC[C@H]2CCC[C@@H]3CCCS[C@@H]3[C@H]2SC1,1.3
C1CC[C@H]2CCC[C@@H]3CCCS[C@@H]3[C@@H]2SC1,1.9
C1CC[C@H]2CCC[C@@H]3CCCS[C@H]3[C@@H]2SC1,2.7